Geometry and vibrations (computed, isolated molecules, Å, at the energy minimum)

CC(C)[C@@H]1C[C@@H]([N+](=O)[O-])CN[C@H]1CO, C9H18N2O3:

32
CC(C)[C@@H]1C[C@@H]([N+](=O)[O-])CN[C@H]1CO
H -2.26 -2.72 -0.28
O -3.35 0.50 1.47
H 1.43 1.83 -0.76
H 0.54 2.32 2.11
H -2.02 -1.57 1.98
C -1.37 -2.14 -0.01
C 0.01 0.43 -0.01
H 1.48 3.38 1.08
C 0.71 2.61 1.08
H -0.88 0.64 1.97
O -3.39 -0.43 -0.48
H -0.21 3.05 0.69
C 2.41 0.78 0.82
H 0.22 0.36 -2.78
C -0.55 -0.14 1.29
H 1.12 -1.37 -0.45
H 0.50 -2.06 -2.91
C 1.16 1.43 0.22
N -2.92 -0.28 0.64
H 2.80 -0.02 0.20
N -0.78 -1.59 -1.22
H 0.23 -0.72 1.80
C -1.71 -1.10 1.04
H 3.19 1.53 0.93
C 0.93 -0.31 -2.29
C 0.37 -0.73 -0.94
H -0.80 1.00 -0.51
H 1.87 0.24 -2.17
H 2.21 0.38 1.81
H -1.49 -1.05 -1.69
O 1.21 -1.43 -3.09
H -0.65 -2.83 0.44

Frequencies (harmonic, cm-1): 37, 57, 76, 82, 138, 165, 180, 222, 241, 248, 269, 317, 322, 350, 380, 406, 434, 466, 496, 529, 555, 568, 606, 683, 797, 802, 860, 876, 885, 920, 930, 952, 953, 978, 999, 1012, 1063, 1086, 1108, 1120, 1134, 1168, 1173, 1189, 1210, 1223, 1238, 1281, 1296, 1310, 1332, 1355, 1364, 1366, 1375, 1386, 1390, 1401, 1406, 1409, 1413, 1428, 1461, 1476, 1492, 1494, 1496, 1507, 1516, 1518, 1526, 1602, 2968, 2983, 3022, 3033, 3034, 3037, 3044, 3051, 3096, 3105, 3108, 3110, 3113, 3115, 3121, 3123, 3494, 3748
Zero-point energy: 7.650 eV
Entropy at 298.15 K (vibrations below 60 cm^-1 counted as 60): 494.7 J/(mol K)
Rotational constants (GHz): 0.797, 0.586, 0.400

CC(C)[C@@H]1C[C@H]([N+](=O)[O-])CN[C@H]1CO, C9H18N2O3:

32
CC(C)[C@@H]1C[C@H]([N+](=O)[O-])CN[C@H]1CO
H 1.66 -1.81 1.19
C -0.32 0.26 1.24
H 2.36 0.24 -0.96
H 2.35 0.51 2.07
H 1.25 -0.68 -2.58
N -2.50 0.50 2.37
N -1.74 0.14 -1.29
H 3.72 0.64 0.98
H 0.17 0.84 2.02
H 0.37 0.82 -2.84
C -1.76 0.73 1.09
C 0.43 0.41 -0.09
C -2.47 -0.00 -0.05
C 2.65 0.80 1.06
H -1.44 -0.79 -3.25
H -0.33 -0.79 1.55
C 2.10 -1.50 0.24
H -2.54 -1.06 0.21
H -1.81 1.81 0.94
O -0.52 -0.93 -3.51
H -3.48 0.38 -0.17
H -0.42 -1.39 -0.91
O -2.99 1.47 2.92
H 2.47 1.87 0.96
C 1.91 -0.00 0.00
C 0.26 -0.24 -2.57
H 3.17 -1.73 0.29
O -2.58 -0.66 2.77
H 0.42 1.48 -0.36
H -1.73 1.11 -1.57
H 1.67 -2.10 -0.55
C -0.35 -0.33 -1.18

Frequencies (harmonic, cm-1): 24, 59, 72, 99, 137, 141, 170, 209, 238, 253, 267, 278, 296, 332, 346, 389, 432, 452, 513, 521, 531, 573, 600, 732, 763, 791, 844, 882, 911, 927, 933, 951, 973, 995, 1015, 1017, 1084, 1088, 1107, 1123, 1139, 1166, 1179, 1188, 1194, 1221, 1251, 1274, 1302, 1318, 1325, 1344, 1355, 1368, 1380, 1381, 1386, 1396, 1402, 1410, 1416, 1428, 1460, 1490, 1495, 1498, 1505, 1510, 1517, 1519, 1526, 1607, 2964, 2978, 3032, 3032, 3036, 3040, 3055, 3060, 3097, 3106, 3108, 3110, 3113, 3115, 3117, 3122, 3471, 3757
Zero-point energy: 7.645 eV
Entropy at 298.15 K (vibrations below 60 cm^-1 counted as 60): 499.7 J/(mol K)
Rotational constants (GHz): 0.864, 0.472, 0.347